Geometry (calculated, gas phase, Å, at the energy minimum):

C=CN(C)CS, C4H9NS

Rotational constants (GHz): 4.804, 1.756, 1.573

15
C=CN(C)CS C4H9NS
H 0.794 -0.732 1.495
H -2.275 0.659 0.954
C 1.186 1.752 0.007
H -0.481 1.457 -1.236
H 1.925 1.347 0.680
H 2.006 -0.864 0.203
S -2.261 -0.679 0.966
C 0.247 0.998 -0.577
H -1.752 -0.375 -1.376
H -1.232 -1.939 -0.738
N 0.104 -0.378 -0.475
H 0.785 -2.128 0.401
C 0.967 -1.058 0.465
C -1.240 -0.867 -0.554
H 1.227 2.806 -0.214

CC(=O)O[C@H]1CCC[C@H](C2CC2)N1, C10H17NO2

Rotational constants (GHz): 1.402, 0.459, 0.400

30
CC(=O)O[C@H]1CCC[C@H](C2CC2)N1 C10H17NO2
C 1.303 -2.057 0.816
H 1.029 -3.231 -1.041
N 0.662 0.253 1.052
C -0.410 2.907 -1.048
H -0.491 4.122 -2.788
H -1.134 -1.562 1.884
H 0.166 2.241 1.277
H -2.110 -0.132 -0.632
C 1.565 -3.212 -0.103
H 2.760 -1.456 -0.743
O -0.755 3.767 -0.275
O -0.097 1.655 -0.685
H -1.687 0.959 2.189
C -2.080 -0.257 0.453
H 1.749 -4.180 0.336
C 2.610 -2.143 0.077
C -0.184 1.354 0.756
H 1.334 -2.257 1.880
C 0.307 -1.013 0.407
H 0.725 2.819 -2.852
H -3.093 -0.502 0.774
C -1.628 1.045 1.103
H -1.394 -2.311 0.307
H 0.345 -0.920 -0.689
H -2.251 1.886 0.802
H -0.977 2.429 -3.041
C -1.114 -1.382 0.805
H 1.630 0.479 0.873
C -0.278 3.090 -2.532
H 3.499 -2.393 0.634